Reaction thermochemistry (computed, gas phase, 298.15 K, ±0.5 to 1.1 kcal/mol)

reaction	type	ΔH (kcal/mol)	ΔG (kcal/mol)
FC(F)(F)c1ccc(S)cc1 + O[N+](=O)[O-] -> O=[N+]([O-])c1cc(C(F)(F)F)ccc1S + O	nitration of the aromatic ring with nitric acid	-26.4	-24.1
FC(F)(F)c1ccc(S)cc1 + ClCl -> FC(F)(F)c1ccc(S)c(Cl)c1 + Cl	chlorination of the aromatic ring	-28.5	-27.7
FC(F)(F)c1ccc(S)cc1 + C -> Cc1ccc(S)cc1 + FC(F)F	exchange of groups with methane	5.5	2.8
FC(F)(F)c1ccc(S)cc1 + O[N+](=O)[O-] -> O=[N+]([O-])c1cc(S)ccc1C(F)(F)F + O	nitration of the aromatic ring with nitric acid	-21.5	-19.7
FC(F)(F)c1ccc(S)cc1 + ClCl -> FC(F)(F)c1ccc(S)cc1Cl + Cl	chlorination of the aromatic ring	-25.9	-25.1
C1CCOCNC1 + ClCl -> ClC1CCCNCO1 + Cl	chlorination of a saturated carbon	-34.7	-34.2
C1CCOCNC1 + ClCl -> ClC1CCCOCN1 + Cl	chlorination of a saturated carbon	-32.3	-31.8
COC(=O)CNS(=O)(=O)c1cccc(C(=O)O)c1 + O[N+](=O)[O-] -> COC(=O)CNS(=O)(=O)c1cc(C(=O)O)cc([N+](=O)[O-])c1 + O	nitration of the aromatic ring with nitric acid	-28.5	-26.7
COC(=O)CNS(=O)(=O)c1cccc(C(=O)O)c1 + CO -> COC(=O)CNS(=O)(=O)c1cccc(C(=O)OC)c1 + O	esterification with methanol	-4.2	-3.2
COC(=O)CNS(=O)(=O)c1cccc(C(=O)O)c1 + ClCl -> COC(=O)C(Cl)NS(=O)(=O)c1cccc(C(=O)O)c1 + Cl	chlorination of a saturated carbon	-27.7	-27.1
COC(=O)CNS(=O)(=O)c1cccc(C(=O)O)c1 + C -> CNS(=O)(=O)c1cccc(C(=O)O)c1 + COC(C)=O	exchange of groups with methane	2.7	-1.1
COC(=O)CNS(=O)(=O)c1cccc(C(=O)O)c1 + CN -> CNC(=O)c1cccc(S(=O)(=O)NCC(=O)OC)c1 + O	condensation of the acid with methylamine	-6.7	-5.4
COC(=O)CNS(=O)(=O)c1cccc(C(=O)O)c1 + ClCl -> COC(=O)CNS(=O)(=O)c1cc(C(=O)O)ccc1Cl + Cl	chlorination of the aromatic ring	-26.4	-25.8
COC(=O)CNS(=O)(=O)c1cccc(C(=O)O)c1 + O[N+](=O)[O-] -> COC(=O)CNS(=O)(=O)c1cccc(C(=O)O)c1[N+](=O)[O-] + O	nitration of the aromatic ring with nitric acid	-17.1	-15.3
COC(=O)CNS(=O)(=O)c1cccc(C(=O)O)c1 + O -> CO + O=C(O)CNS(=O)(=O)c1cccc(C(=O)O)c1	hydrolysis of the C(=O)-O bond	4.6	3.2
c1ccc2c(c1)COCC2CCCC1SCCCS1 + C -> CCC1COCc2ccccc21 + CCC1SCCCS1	exchange of groups with methane	2.4	-1.6
c1ccc2c(c1)COCC2CCCC1SCCCS1 + OO -> O=S1CCCSC1CCCC1COCc2ccccc21 + O	oxidation of the sulfur atom with hydrogen peroxide	-51.5	-50.3
c1ccc2c(c1)COCC2CCCC1SCCCS1 + ClCl -> Clc1cccc2c1COCC2CCCC1SCCCS1 + Cl	chlorination of the aromatic ring	-29.8	-28.7
c1ccc2c(c1)COCC2CCCC1SCCCS1 + ClCl -> ClC1(CCCC2SCCCS2)COCc2ccccc21 + Cl	chlorination of a saturated carbon	-31.3	-30.9
c1ccc2c(c1)COCC2CCCC1SCCCS1 + O[N+](=O)[O-] -> O=[N+]([O-])c1cccc2c1COCC2CCCC1SCCCS1 + O	nitration of the aromatic ring with nitric acid	-29.2	-27.6
c1ccc2c(c1)COCC2CCCC1SCCCS1 + C -> CC1SCCCS1 + CCCC1COCc2ccccc21	exchange of groups with methane	2.1	-1.9
c1ccc2c(c1)COCC2CCCC1SCCCS1 + O[N+](=O)[O-] -> O=[N+]([O-])c1ccc2c(c1)C(CCCC1SCCCS1)COC2 + O	nitration of the aromatic ring with nitric acid	-32.3	-29.9
c1ccc2c(c1)COCC2CCCC1SCCCS1 + ClCl -> Clc1ccc2c(c1)COCC2CCCC1SCCCS1 + Cl	chlorination of the aromatic ring	-29.2	-28.7
N#CCN=CCO -> N#CCN=CC=O + [H][H]	loss of hydrogen from the alcohol	21.2	12.5
N#CCN=CCO + C -> C#N + CCN=CCO	exchange of groups with methane	4.3	4.1
N#CCN=CCO + C -> C=NCC#N + CCO	exchange of groups with methane	9.2	7.1
N#CCN=CCO + ClCl -> N#CC(Cl)N=CCO + Cl	chlorination of a saturated carbon	-24.9	-24.3
N#CCN=CCO + [H][H] -> N#CCNCCO	hydrogenation of the C=N bond	-22.9	-14.0
N#CCN=CCO + O -> NC(=O)CN=CCO	addition of water to the C≡N bond	-22.3	-11.0
N#CCN=CCO + ClCl -> N#CCN=CC(O)Cl + Cl	chlorination of a saturated carbon	-31.7	-30.9
COc1cccc(S(=O)(=O)NCCN)c1 + ClCl -> COc1ccc(Cl)c(S(=O)(=O)NCCN)c1 + Cl	chlorination of the aromatic ring	-25.0	-24.5
COc1cccc(S(=O)(=O)NCCN)c1 + O[N+](=O)[O-] -> COc1ccc([N+](=O)[O-])c(S(=O)(=O)NCCN)c1 + O	nitration of the aromatic ring with nitric acid	-24.0	-22.5
COc1cccc(S(=O)(=O)NCCN)c1 + ClCl -> COc1cc(Cl)cc(S(=O)(=O)NCCN)c1 + Cl	chlorination of the aromatic ring	-28.8	-28.3
COc1cccc(S(=O)(=O)NCCN)c1 + ClCl -> COc1cccc(S(=O)(=O)NC(Cl)CN)c1 + Cl	chlorination of a saturated carbon	-30.0	-29.1
COc1cccc(S(=O)(=O)NCCN)c1 + C -> CCN + CNS(=O)(=O)c1cccc(OC)c1	exchange of groups with methane	6.6	3.8
COc1cccc(S(=O)(=O)NCCN)c1 + O[N+](=O)[O-] -> COc1cc([N+](=O)[O-])cc(S(=O)(=O)NCCN)c1 + O	nitration of the aromatic ring with nitric acid	-28.7	-27.1
COc1cccc(S(=O)(=O)NCCN)c1 + ClCl -> COc1cccc(S(=O)(=O)NCC(N)Cl)c1 + Cl	chlorination of a saturated carbon	-33.8	-33.1
COc1cccc(S(=O)(=O)NCCN)c1 + C -> CCNS(=O)(=O)c1cccc(OC)c1 + CN	exchange of groups with methane	6.5	3.9
NCCNS(=O)(=O)c1cccc(O)c1 + ClCl -> NC(Cl)CNS(=O)(=O)c1cccc(O)c1 + Cl	chlorination of a saturated carbon	-34.1	-33.2
NCCNS(=O)(=O)c1cccc(O)c1 + C -> CCNS(=O)(=O)c1cccc(O)c1 + CN	exchange of groups with methane	6.8	4.2
NCCNS(=O)(=O)c1cccc(O)c1 + O[N+](=O)[O-] -> NCCNS(=O)(=O)c1cc(O)ccc1[N+](=O)[O-] + O	nitration of the aromatic ring with nitric acid	-23.0	-21.3
NCCNS(=O)(=O)c1cccc(O)c1 + C -> CCN + CNS(=O)(=O)c1cccc(O)c1	exchange of groups with methane	6.9	4.1
NCCNS(=O)(=O)c1cccc(O)c1 + ClCl -> NCCNS(=O)(=O)c1cccc(O)c1Cl + Cl	chlorination of the aromatic ring	-26.2	-25.6
NCCNS(=O)(=O)c1cccc(O)c1 + ClCl -> NCCNS(=O)(=O)c1cc(O)ccc1Cl + Cl	chlorination of the aromatic ring	-25.6	-24.9
NCCNS(=O)(=O)c1cccc(O)c1 + ClCl -> NCC(Cl)NS(=O)(=O)c1cccc(O)c1 + Cl	chlorination of a saturated carbon	-32.3	-31.2
NCCNS(=O)(=O)c1cccc(O)c1 + O[N+](=O)[O-] -> NCCNS(=O)(=O)c1cc(O)cc([N+](=O)[O-])c1 + O	nitration of the aromatic ring with nitric acid	-28.2	-26.6
Clc1cc(-c2ccccc2)on1 + ClCl -> Clc1ccc(-c2cc(Cl)no2)cc1 + Cl	chlorination of the aromatic ring	-28.9	-28.4
Clc1cc(-c2ccccc2)on1 + O[N+](=O)[O-] -> O=[N+]([O-])c1cccc(-c2cc(Cl)no2)c1 + O	nitration of the aromatic ring with nitric acid	-29.2	-27.7
Clc1cc(-c2ccccc2)on1 + ClCl -> Clc1noc(-c2ccccc2)c1Cl + Cl	chlorination of the aromatic ring	-23.8	-23.1
Clc1cc(-c2ccccc2)on1 + O[N+](=O)[O-] -> O=[N+]([O-])c1ccccc1-c1cc(Cl)no1 + O	nitration of the aromatic ring with nitric acid	-23.2	-21.8
CSN1CCN(C2CC2)CC1 + [H][H] -> CSN1CCN(C(C)C)CC1	opening of the three-membered ring with hydrogen	-35.1	-27.2
CSN1CCN(C2CC2)CC1 + ClCl -> ClCSN1CCN(C2CC2)CC1 + Cl	chlorination of a saturated carbon	-26.8	-26.1
CSN1CCN(C2CC2)CC1 + ClCl -> CSN1CCN(C2CC2)C(Cl)C1 + Cl	chlorination of a saturated carbon	-33.7	-33.4
CSN1CCN(C2CC2)CC1 + [H][H] -> CCCN1CCN(SC)CC1	opening of the three-membered ring with hydrogen	-29.9	-22.3
Clc1ccc(CCCC2CC2)cc1 + ClCl -> Clc1ccc(CCCC2CC2)c(Cl)c1 + Cl	chlorination of the aromatic ring	-29.3	-28.6
Clc1ccc(CCCC2CC2)cc1 + O[N+](=O)[O-] -> O=[N+]([O-])c1cc(CCCC2CC2)ccc1Cl + O	nitration of the aromatic ring with nitric acid	-23.8	-22.1
Clc1ccc(CCCC2CC2)cc1 + ClCl -> Clc1ccc(CCCC2CC2Cl)cc1 + Cl	chlorination of a saturated carbon	-28.5	-27.3
Clc1ccc(CCCC2CC2)cc1 + O[N+](=O)[O-] -> O=[N+]([O-])c1cc(Cl)ccc1CCCC1CC1 + O	nitration of the aromatic ring with nitric acid	-27.1	-25.4
Clc1ccc(CCCC2CC2)cc1 + C -> CCCC1CC1 + Cc1ccc(Cl)cc1	exchange of groups with methane	3.2	-0.2
Clc1ccc(CCCC2CC2)cc1 + [H][H] -> CC(C)CCCc1ccc(Cl)cc1	opening of the three-membered ring with hydrogen	-37.2	-29.1
Clc1ccc(CCCC2CC2)cc1 + [H][H] -> CCCCCCc1ccc(Cl)cc1	opening of the three-membered ring with hydrogen	-35.9	-28.3
Clc1ccc(CCCC2CC2)cc1 + C -> CCC1CC1 + CCc1ccc(Cl)cc1	exchange of groups with methane	3.3	0.5
C=CCC(N)COC + Cl -> COCC(N)CC(C)Cl	addition of hydrogen chloride to the C=C bond	-18.4	-7.4
C=CCC(N)COC + C -> C=CCC(C)N + COC	exchange of groups with methane	5.9	4.3
C=CCC(N)COC + C=CC=C -> COCC(N)CC1CC=CCC1	Diels-Alder reaction with 1,3-butadiene	-39.2	-24.3
C=CCC(N)COC + Cl -> COCC(N)CCCCl	addition of hydrogen chloride to the C=C bond	-14.5	-3.9
C=CCC(N)COC + ClCl -> C=CCC(N)C(Cl)OC + Cl	chlorination of a saturated carbon	-34.6	-33.6
C=CCC(N)COC + ClCl -> C=CCC(N)(Cl)COC + Cl	chlorination of a saturated carbon	-36.3	-35.4
C=CCC(N)COC + O -> COCC(N)CCCO	addition of water to the C=C bond	-7.4	5.1
C=CCC(N)COC + C -> C=CCC + COCCN	exchange of groups with methane	6.0	3.8